Enthalpies of isomers (computed, gas phase, 298.15 K):

**C14H25BN2O6S (±0.3 kcal/mol)**

| isomer | ΔH relative to the lowest isomer listed (kcal/mol) |
| --- | --- |
| O=C([C@@H]1CCOCS1)[C@@]12CCCCN(B(O)O)[C@@H]1C[C@H](NO)[C@@H]2O | 0.0 |
| O=C([C@@H]1CCOCS1)[C@]12CCCCN(B(O)O)[C@@H]1C[C@@H](NO)[C@@H]2O | 3.3 |
| O=C([C@@H]1CCOCS1)[C@]12CCCCN(B(O)O)[C@@H]1C[C@H](NO)[C@@H]2O | 7.2 |
| O=C([C@@H]1CCOCS1)[C@@]12CCCCN(B(O)O)[C@H]1C[C@H](NO)[C@H]2O | 10.7 |

**C6H11ClOSi (±0.19 kcal/mol)**

| isomer | ΔH relative to the lowest isomer listed (kcal/mol) |
| --- | --- |
| C=C[C@@H](CCl)O/C=C/[SiH3] | 0.0 |
| C=C[C@@H](CCl)O/C=C\[SiH3] | 0.8 |

**C8H8BrN5O2 (±0.3 kcal/mol)**

| isomer | ΔH relative to the lowest isomer listed (kcal/mol) |
| --- | --- |
| C#C[C@@]1(Br)C[C@H](C(=O)Nc2ncon2)NN1 | 0.0 |
| C#C[C@@]1(Br)C[C@@H](C(=O)Nc2ncon2)NN1 | 0.5 |

**C11H12N2O5 (±0.3 kcal/mol)**

| isomer | ΔH relative to the lowest isomer listed (kcal/mol) |
| --- | --- |
| COC/C=N/OC(=O)Cc1ccc([N+](=O)[O-])cc1 | 0.0 |
| COC/C=N\OC(=O)Cc1ccc([N+](=O)[O-])cc1 | 0.5 |

**C7H6F3NO (±0.5 kcal/mol)**

| isomer | ΔH relative to the lowest isomer listed (kcal/mol) |
| --- | --- |
| Nc1ccc(OC(F)(F)F)cc1 | 0.0 |
| COc1cnccc1C(F)(F)F | 16.9 |
| OCc1cncc(C(F)F)c1F | 21.7 |

**C9H5F3O (±0.6 kcal/mol)**

| isomer | ΔH relative to the lowest isomer listed (kcal/mol) |
| --- | --- |
| FC(F)(F)c1ccc2ccoc2c1 | 0.0 |
| C#Cc1ccc(OC(F)(F)F)cc1 | 35.3 |
| C#Cc1cccc(OC(F)(F)F)c1 | 35.5 |
| FC(F)(F)OC#Cc1ccccc1 | 48.0 |

**C13H14F3N3OS (±0.3 kcal/mol)**

| isomer | ΔH relative to the lowest isomer listed (kcal/mol) |
| --- | --- |
| FC(F)(F)O[C@@H]1CC[C@@H](Cc2cccc3snnc23)CN1 | 0.0 |
| FC(F)(F)O[C@@H]1CC[C@H](Cc2cccc3snnc23)CN1 | 1.3 |

**C8H16N4O3S (±0.3 kcal/mol)**

| isomer | ΔH relative to the lowest isomer listed (kcal/mol) |
| --- | --- |
| CC(C)(C)[C@@H](c1nc[nH]n1)[C@H](O)S(N)(=O)=O | 0.0 |
| CC(C)(C)[C@@H](c1nc[nH]n1)[C@@H](O)S(N)(=O)=O | 1.7 |